Bond strengths (computed, gas phase, 298.15 K, from a machine-learned potential, ±0.5 kcal/mol):

Clc1ccc2cccc(Cc3ccccc3)c2c1

bond  radicals formed                       bond dissociation enthalpy (kcal/mol)
C-H   Clc1[c]cc2cccc(Cc3ccccc3)c2c1 + [H]   114.5
C-H   Clc1[c]c2c(Cc3ccccc3)cccc2cc1 + [H]   113.7
C-H   Clc1ccc2[c]ccc(Cc3ccccc3)c2c1 + [H]   113.3
C-H   Clc1c[c]c2cccc(Cc3ccccc3)c2c1 + [H]   113.1
C-H   Clc1ccc2cccc(Cc3cc[c]cc3)c2c1 + [H]   112.9
C-H   Clc1ccc2c[c]cc(Cc3ccccc3)c2c1 + [H]   112.8
C-H   Clc1ccc2cc[c]c(Cc3ccccc3)c2c1 + [H]   112.7
C-H   Clc1ccc2cccc(Cc3c[c]ccc3)c2c1 + [H]   112.5
C-H   Clc1ccc2cccc(Cc3[c]cccc3)c2c1 + [H]   112.5
C-Cl  [Cl] + [c]1ccc2cccc(Cc3ccccc3)c2c1    97.1
C-C   Clc1ccc2ccc[c]c2c1 + [CH2]c1ccccc1    91.7
C-C   [CH2]c1cccc2ccc(Cl)cc12 + [c]1ccccc1  90.1
C-H   Clc1ccc2cccc([CH]c3ccccc3)c2c1 + [H]  83.7

NC1CCC(F)C(N)C1

bond  radicals formed           bond dissociation enthalpy (kcal/mol)
C-F   NC1[CH]CCC(N)C1 + [F]     116.3
N-H   [NH]C1CC(N)CCC1F + [H]    101.2
N-H   [NH]C1CCC(F)C(N)C1 + [H]  100.9
C-H   NC1[CH]C(N)C(F)CC1 + [H]  100.5
C-H   NC1C[CH]C(F)C(N)C1 + [H]  100.4
C-H   NC1[CH]CC(F)C(N)C1 + [H]  99.8
C-H   NC1CC[C](F)C(N)C1 + [H]   98.9
C-H   N[C]1CC(N)CCC1F + [H]     91.3
C-H   N[C]1CCC(F)C(N)C1 + [H]   91.0
C-N   NC1C[CH]C(F)CC1 + [NH2]   88.1
C-N   [NH2] + NC1C[CH]CCC1F     86.5

CSc1ccc2ccc(Br)nc2c1

bond  radicals formed                 bond dissociation enthalpy (kcal/mol)
C-H   CSc1[c]c2nc(Br)ccc2cc1 + [H]    114.8
C-H   CSc1ccc2c[c]c(Br)nc2c1 + [H]    114.6
C-H   CSc1[c]cc2ccc(Br)nc2c1 + [H]    113.8
C-H   CSc1c[c]c2ccc(Br)nc2c1 + [H]    113.1
C-H   CSc1ccc2[c]cc(Br)nc2c1 + [H]    112.8
C-H   [CH2]Sc1ccc2ccc(Br)nc2c1 + [H]  94.8
C-S   C[S] + Brc1ccc2cc[c]cc2n1       87.8
C-Br  CSc1ccc2cc[c]nc2c1 + [Br]       77.2
C-S   [CH3] + [S]c1ccc2ccc(Br)nc2c1   69.4

ClCC=NCCc1ccccc1

bond  radicals formed              bond dissociation enthalpy (kcal/mol)
C-H   ClCC=NCCc1cc[c]cc1 + [H]     113.0
C-H   ClCC=NCCc1c[c]ccc1 + [H]     112.5
C-H   ClCC=NCCc1[c]cccc1 + [H]     112.4
C-C   [CH2]CN=CCCl + [c]1ccccc1    104.5
C-H   ClC[C]=NCCc1ccccc1 + [H]     99.6
C-H   ClCC=NC[CH]c1ccccc1 + [H]    90.1
C-C   [CH2]Cl + [CH]=NCCc1ccccc1   88.6
C-H   Cl[CH]C=NCCc1ccccc1 + [H]    87.2
C-H   ClCC=N[CH]Cc1ccccc1 + [H]    86.6
C-N   [N]=CCCl + [CH2]Cc1ccccc1    78.7
C-Cl  [Cl] + [CH2]C=NCCc1ccccc1    72.5
C-C   [CH2]N=CCCl + [CH2]c1ccccc1  67.0

CC(C)(C)c1cocc1C(N)=O

bond  radicals formed                  bond dissociation enthalpy (kcal/mol)
C-H   CC(C)(C)c1[c]occ1C(N)=O + [H]    119.7
C-H   CC(C)(C)c1co[c]c1C(N)=O + [H]    118.5
N-H   CC(C)(C)c1cocc1C([NH])=O + [H]   109.7
C-C   CC(C)(C)c1[c]coc1 + N[C]=O       106.2
C-C   C[C](C)C + NC(=O)c1[c]coc1       105.6
C-H   [CH2]C(C)(C)c1cocc1C(N)=O + [H]  102.3
C-N   CC(C)(C)c1cocc1[C]=O + [NH2]     96.4
C-C   [CH3] + C[C](C)c1cocc1C(N)=O     79.4

O=C=NCc1cccs1

bond  radicals formed         bond dissociation enthalpy (kcal/mol)
C-H   O=C=NCc1cc[c]s1 + [H]   117.8
C-H   O=C=NCc1c[c]cs1 + [H]   115.8
C-H   O=C=NCc1[c]ccs1 + [H]   115.7
C-C   [CH2]N=C=O + [c]1cccs1  100.6
C-H   O=C=N[CH]c1cccs1 + [H]  80.0
C-N   [N]=C=O + [CH2]c1cccs1  75.5

COC(=O)CC(C(=O)O)C(F)F

bond  radicals formed                   bond dissociation enthalpy (kcal/mol)
C-F   COC(=O)CC([CH]F)C(=O)O + [F]      121.2
O-H   COC(=O)CC(C([O])=O)C(F)F + [H]    111.5
C-O   COC(=O)CC([C]=O)C(F)F + [OH]      110.3
C-H   COC(=O)CC([C](F)F)C(=O)O + [H]    102.8
C-O   C[O] + O=[C]CC(C(=O)O)C(F)F       101.8
C-H   [CH2]OC(=O)CC(C(=O)O)C(F)F + [H]  99.8
C-H   COC(=O)C[C](C(=O)O)C(F)F + [H]    96.4
C-H   COC(=O)[CH]C(C(=O)O)C(F)F + [H]   96.2
C-C   CO[C]=O + [CH2]C(C(=O)O)C(F)F     95.6
C-C   COC(=O)C[CH]C(F)F + O=[C]O        91.7
C-O   [CH3] + [O]C(=O)CC(C(=O)O)C(F)F   89.5
C-C   COC(=O)C[CH]C(=O)O + F[CH]F       87.9
C-C   [CH2]C(=O)OC + O=C(O)[CH]C(F)F    84.0

COC(C)n1ccnc1

bond  radicals formed          bond dissociation enthalpy (kcal/mol)
C-H   COC(C)n1[c]cnc1 + [H]    120.3
C-H   COC(C)n1c[c]nc1 + [H]    117.2
C-H   COC(C)n1[c]ncc1 + [H]    116.8
C-H   [CH2]C(OC)n1ccnc1 + [H]  103.6
C-H   [CH2]OC(C)n1ccnc1 + [H]  98.2
C-H   CO[C](C)n1ccnc1 + [H]    96.8
C-C   CO[CH]n1ccnc1 + [CH3]    88.3
C-O   [CH3] + CC([O])n1ccnc1   87.2
C-O   C[O] + C[CH]n1ccnc1      84.3
C-N   C[CH]OC + C1=CN=C[N]1    82.0